**Dissociation curves, calculated (gas phase, molecules kept rigid in the shapes that they have in contact, zero with the same shapes far apart, ±0.4 kJ/mol)**

C and Nc1ccccc1, C···C

{"distance_angstrom": 3.15, "energy_kj_per_mol": -2.6}
{"distance_angstrom": 3.35, "energy_kj_per_mol": -6.6}
{"distance_angstrom": 3.55, "energy_kj_per_mol": -7.5}
{"distance_angstrom": 3.75, "energy_kj_per_mol": -7.1}
{"distance_angstrom": 3.95, "energy_kj_per_mol": -6.1}
{"distance_angstrom": 4.25, "energy_kj_per_mol": -4.5}
{"distance_angstrom": 4.55, "energy_kj_per_mol": -3.2}
{"distance_angstrom": 5.05, "energy_kj_per_mol": -1.8}
{"distance_angstrom": 5.55, "energy_kj_per_mol": -1.0}
{"distance_angstrom": 6.55, "energy_kj_per_mol": -0.4}
{"distance_angstrom": 7.55, "energy_kj_per_mol": -0.2}
{"distance_angstrom": 9.55, "energy_kj_per_mol": 0.0}

C#CCCCBr and Clc1ccccc1, C···C

{"distance_angstrom": 3.02, "energy_kj_per_mol": -8.8}
{"distance_angstrom": 3.22, "energy_kj_per_mol": -16.5}
{"distance_angstrom": 3.42, "energy_kj_per_mol": -18.3}
{"distance_angstrom": 3.62, "energy_kj_per_mol": -17.3}
{"distance_angstrom": 3.82, "energy_kj_per_mol": -15.2}
{"distance_angstrom": 4.12, "energy_kj_per_mol": -11.7}
{"distance_angstrom": 4.42, "energy_kj_per_mol": -8.8}
{"distance_angstrom": 4.92, "energy_kj_per_mol": -5.4}
{"distance_angstrom": 5.42, "energy_kj_per_mol": -3.4}
{"distance_angstrom": 6.42, "energy_kj_per_mol": -1.5}
{"distance_angstrom": 7.42, "energy_kj_per_mol": -0.8}
{"distance_angstrom": 9.42, "energy_kj_per_mol": -0.3}

C=C=CC(=C)C and ClC(Cl)Cl, C···Cl

{"distance_angstrom": 3.27, "energy_kj_per_mol": -10.6}
{"distance_angstrom": 3.47, "energy_kj_per_mol": -18.6}
{"distance_angstrom": 3.67, "energy_kj_per_mol": -20.4}
{"distance_angstrom": 3.87, "energy_kj_per_mol": -19.3}
{"distance_angstrom": 4.07, "energy_kj_per_mol": -17.0}
{"distance_angstrom": 4.37, "energy_kj_per_mol": -13.2}
{"distance_angstrom": 4.67, "energy_kj_per_mol": -9.8}
{"distance_angstrom": 5.17, "energy_kj_per_mol": -5.9}
{"distance_angstrom": 5.67, "energy_kj_per_mol": -3.6}
{"distance_angstrom": 6.67, "energy_kj_per_mol": -1.5}
{"distance_angstrom": 7.67, "energy_kj_per_mol": -0.8}
{"distance_angstrom": 9.67, "energy_kj_per_mol": -0.2}